Bond lengths and angles, computed (gas phase, atoms numbered as in the SMILES, hydrogens last):

CS[C@@H]1CCN(C2CC2)C(=O)C1:

bond	length (Å)
C1-S2	1.801
S2-C3	1.809
C3-C4	1.518
C4-C5	1.515
C5-N6	1.460
N6-C7	1.434
C7-C8	1.503
C8-C9	1.504
N6-C10	1.374
C10=O11	1.218
C10-C12	1.519
C12-C3	1.520
C9-C7	1.491

angle	value (degrees)
C1-S2-C3	100.1
S2-C3-C4	108.8
S2-C3-C12	113.1
C4-C3-C12	108.6
C3-C4-C5	109.4
C4-C5-N6	112.5
C5-N6-C7	115.5
C5-N6-C10	122.4
C7-N6-C10	117.2
N6-C7-C8	117.5
N6-C7-C9	118.5
C8-C7-C9	60.3
C7-C8-C9	59.4
C8-C9-C7	60.2

CS[C@@H]1CCN(Cc2ccccc2)C(=O)C1:

bond	length (Å)
C1-S2	1.801
S2-C3	1.809
C3-C4	1.518
C4-C5	1.515
C5-N6	1.457
N6-C7	1.459
C7-C8	1.508
C8:C9	1.392
C9:C10	1.392
C10:C11	1.389
C11:C12	1.393
C12:C13	1.389
N6-C14	1.363
C14=O15	1.223
C14-C16	1.518
C16-C3	1.520
C13:C8	1.397

angle	value (degrees)
C1-S2-C3	100.2
S2-C3-C4	108.7
S2-C3-C16	113.0
C4-C3-C16	108.5
C3-C4-C5	109.4
C4-C5-N6	112.7
C5-N6-C7	115.6
C5-N6-C14	124.2
C7-N6-C14	118.2
N6-C7-C8	112.4
C7-C8-C9	120.9
C7-C8-C13	120.0
C9-C8-C13	119.1
C8-C9-C10	120.7

CS[C@@H]1CCN(SC)C(=O)C1:

bond	length (Å)
C1-S2	1.801
S2-C3	1.809
C3-C4	1.517
C4-C5	1.516
C5-N6	1.468
N6-S7	1.699
S7-C8	1.798
N6-C9	1.381
C9=O10	1.214
C9-C11	1.519
C11-C3	1.519

angle	value (degrees)
C1-S2-C3	100.1
S2-C3-C4	108.9
S2-C3-C11	112.9
C4-C3-C11	108.3
C3-C4-C5	109.6
C4-C5-N6	112.4
C5-N6-S7	116.3
C5-N6-C9	123.8
S7-N6-C9	118.3
N6-S7-C8	101.4
N6-C9-O10	122.1
N6-C9-C11	117.1
O10-C9-C11	120.8
C9-C11-C3	114.8

CS[C@@H]1CCNC(=O)C1:

bond	length (Å)
C1-S2	1.801
S2-C3	1.809
C3-C4	1.521
C4-C5	1.517
C5-N6	1.454
N6-C7	1.361
C7=O8	1.218
C7-C9	1.517
C9-C3	1.522

angle	value (degrees)
C1-S2-C3	100.1
S2-C3-C4	108.6
S2-C3-C9	113.0
C4-C3-C9	108.9
C3-C4-C5	109.4
C4-C5-N6	111.0
C5-N6-C7	126.4
N6-C7-O8	121.7
N6-C7-C9	116.8
O8-C7-C9	121.5
C7-C9-C3	114.1

CSN1CC[C@@H](C#N)CC1=O:

bond	length (Å)
C1-S2	1.798
S2-N3	1.701
N3-C4	1.468
C4-C5	1.515
C5-C6	1.527
C6-C7	1.468
C7#N8	1.156
C6-C9	1.528
C9-C10	1.519
C10=O11	1.213
C10-N3	1.380

angle	value (degrees)
C1-S2-N3	101.0
S2-N3-C4	116.0
S2-N3-C10	118.1
C4-N3-C10	124.3
N3-C4-C5	112.2
C4-C5-C6	110.2
C5-C6-C7	110.3
C5-C6-C9	108.3
C7-C6-C9	110.7
C6-C7-N8	177.8
C6-C9-C10	114.9
C9-C10-O11	120.0
C9-C10-N3	117.5
O11-C10-N3	122.5

CSN1CC[C@@H](C(C)(C)C)CC1=O:

bond	length (Å)
C1-S2	1.798
S2-N3	1.698
N3-C4	1.466
C4-C5	1.515
C5-C6	1.523
C6-C7	1.547
C7-C8	1.530
C7-C9	1.530
C7-C10	1.528
C6-C11	1.526
C11-C12	1.517
C12=O13	1.215
C12-N3	1.380

angle	value (degrees)
C1-S2-N3	101.3
S2-N3-C4	116.6
S2-N3-C12	118.4
C4-N3-C12	123.6
N3-C4-C5	112.1
C4-C5-C6	110.1
C5-C6-C7	114.6
C5-C6-C11	106.9
C7-C6-C11	113.7
C6-C7-C8	109.7
C6-C7-C9	109.2
C6-C7-C10	112.1
C8-C7-C9	107.9
C8-C7-C10	109.0